Bond lengths and angles, calculated (isolated molecules, atoms numbered as in the SMILES, hydrogens last):

CC/C=C\C=C/F:

bond: length (Å)
- C1-C2: 1.528
- C2-C3: 1.496
- C3=C4: 1.342
- C4-C5: 1.452
- C5=C6: 1.332
- C6-F7: 1.344

angle: value (degrees)
- C1-C2-C3: 111.6
- C2-C3-C4: 127.2
- C3-C4-C5: 125.5
- C4-C5-C6: 123.9
- C5-C6-F7: 121.7

CC/C=C/C=C\OC:

bond: length (Å)
- C1-C2: 1.528
- C2-C3: 1.495
- C3=C4: 1.341
- C4-C5: 1.450
- C5=C6: 1.340
- C6-O7: 1.359
- O7-C8: 1.416

angle: value (degrees)
- C1-C2-C3: 112.1
- C2-C3-C4: 124.5
- C3-C4-C5: 123.6
- C4-C5-C6: 124.4
- C5-C6-O7: 122.0
- C6-O7-C8: 113.9